Effects of one substituent (calculated, gas phase, 298.15 K, ±0.6 kcal/mol)

Deprotonation enthalpy:

| substituent | molecule | product | deprotonation enthalpy (kcal/mol) |
| --- | --- | --- | --- |
| methylthio | CSc1cccc(C(=O)NCC(=O)O)c1 | CSc1cccc(C(=O)[N-]CC(=O)O)c1 | 332.1 |
| bromo | O=C(O)CNC(=O)c1cccc(Br)c1 | O=C(O)C[N-]C(=O)c1cccc(Br)c1 | 329.8 |
| methylsulfonyl | CS(=O)(=O)c1cccc(C(=O)NCC(=O)O)c1 | CS(=O)(=O)c1cccc(C(=O)[N-]CC(=O)O)c1 | 326.5 |
| formyl | O=Cc1cccc(C(=O)NCC(=O)O)c1 | O=Cc1cccc(C(=O)[N-]CC(=O)O)c1 | 328.0 |
| hydroxymethyl | O=C(O)CNC(=O)c1cccc(CO)c1 | O=C(O)C[N-]C(=O)c1cccc(CO)c1 | 331.6 |
| carboxy | O=C(O)CNC(=O)c1cccc(C(=O)O)c1 | O=C(O)C[N-]C(=O)c1cccc(C(=O)O)c1 | 328.8 |
| aminomethyl | NCc1cccc(C(=O)NCC(=O)O)c1 | NCc1cccc(C(=O)[N-]CC(=O)O)c1 | 331.8 |
| acetamido | CC(=O)Nc1cccc(C(=O)NCC(=O)O)c1 | CC(=O)Nc1cccc(C(=O)[N-]CC(=O)O)c1 | 330.4 |
| fluoro | O=C(O)CNC(=O)c1cccc(F)c1 | O=C(O)C[N-]C(=O)c1cccc(F)c1 | 330.7 |
| tert-butyl | CC(C)(C)c1cccc(C(=O)NCC(=O)O)c1 | CC(C)(C)c1cccc(C(=O)[N-]CC(=O)O)c1 | 333.9 |
| carbamoyl | NC(=O)c1cccc(C(=O)NCC(=O)O)c1 | NC(=O)c1cccc(C(=O)[N-]CC(=O)O)c1 | 328.8 |
| methoxycarbonyl | COC(=O)c1cccc(C(=O)NCC(=O)O)c1 | COC(=O)c1cccc(C(=O)[N-]CC(=O)O)c1 | 330.4 |

Hydration of the carbonyl group with O:

| substituent | molecule | product | reaction enthalpy (kcal/mol) |
| --- | --- | --- | --- |
| H | CS(=O)(=O)C(=O)C=O | CS(=O)(=O)C(=O)C(O)O | -13.3 |
| 4-methoxyphenyl | COc1ccc(C(=O)C(=O)S(C)(=O)=O)cc1 | COc1ccc(C(O)(O)C(=O)S(C)(=O)=O)cc1 | -5.5 |
| methoxymethyl | COCC(=O)C(=O)S(C)(=O)=O | COCC(O)(O)C(=O)S(C)(=O)=O | -12.0 |
| carboxy | CS(=O)(=O)C(=O)C(=O)C(=O)O | CS(=O)(=O)C(=O)C(O)(O)C(=O)O | -15.3 |
| 2-thienyl | CS(=O)(=O)C(=O)C(=O)c1cccs1 | CS(=O)(=O)C(=O)C(O)(O)c1cccs1 | -5.9 |
| 4-fluorophenyl | CS(=O)(=O)C(=O)C(=O)c1ccc(F)cc1 | CS(=O)(=O)C(=O)C(O)(O)c1ccc(F)cc1 | -7.0 |